Relaxed molecules, calculated positions (Å). Atoms in the order of the SMILES, hydrogens last

31
C12H16FNO
C -0.816 -2.233 -0.847
C -1.432 -0.843 -0.712
C -1.614 -0.503 0.768
C -2.809 -0.844 -1.377
C -0.584 0.207 -1.453
C 0.917 0.231 -1.158
N 1.485 1.232 -2.130
O 2.176 0.731 -2.980
C 1.316 0.691 0.215
C 2.119 -0.116 1.016
C 2.493 0.287 2.294
C 2.064 1.522 2.743
F 2.419 1.922 3.974
C 1.288 2.363 1.966
C 0.916 1.939 0.697
H -0.617 -2.475 -1.893
H -1.498 -2.987 -0.450
H 0.121 -2.313 -0.294
H -0.674 -0.539 1.316
H -2.298 -1.218 1.226
H -2.038 0.495 0.889
H -3.475 -1.547 -0.875
H -2.738 -1.134 -2.427
H -3.265 0.145 -1.329
H -0.689 0.021 -2.526
H -0.998 1.201 -1.266
H 1.375 -0.732 -1.389
H 2.449 -1.077 0.644
H 3.108 -0.332 2.929
H 0.987 3.324 2.353
H 0.313 2.587 0.076

Bonds of each atom but hydrogen, with their lengths:
C1: C2 1.526, H16 1.092, H17 1.091, H18 1.091
C2: C1 1.526, C3 1.529, C4 1.529, C5 1.540
C3: C2 1.529, H19 1.089, H20 1.090, H21 1.091
C4: C2 1.529, H22 1.091, H23 1.092, H24 1.090
C5: C2 1.540, C6 1.530, H25 1.094, H26 1.093
C6: C5 1.530, N7 1.506, C9 1.502, H27 1.091
N7: C6 1.506, O8 1.205
O8: N7 1.205
C9: C6 1.502, C10 1.392, C15 1.396
C10: C9 1.392, C11 1.391, H28 1.082
C11: C10 1.391, C12 1.382, H29 1.079
C12: C11 1.382, F13 1.342, C14 1.383
F13: C12 1.342
C14: C12 1.383, C15 1.389, H30 1.079
C15: C9 1.396, C14 1.389, H31 1.081

Double bond: N7=O8
Aromatic bonds: C9:C10, C9:C15, C10:C11, C11:C12, C12:C14, C14:C15

C6 [C@@H]: H27, N7, C9 clockwise seen from C5

SMILES: CC(C)(C)C[C@@H](N=O)c1ccc(F)cc1


25
C9H13NO2
C 2.991 -0.206 1.403
N 2.046 -1.095 2.035
C 2.604 -2.318 2.574
C 0.778 -1.157 1.524
C 0.243 -0.364 0.565
C -1.142 -0.498 0.203
C -1.836 0.214 -0.723
C -1.260 1.275 -1.506
C -1.867 2.029 -2.450
C -3.268 1.890 -2.863
O -4.083 1.092 -2.466
O -3.583 2.812 -3.806
H 2.584 0.803 1.373
H 3.907 -0.191 1.987
H 3.229 -0.517 0.378
H 1.829 -2.866 3.105
H 3.015 -2.966 1.791
H 3.400 -2.076 3.276
H 0.156 -1.915 1.988
H 0.857 0.375 0.072
H -1.690 -1.268 0.735
H -2.876 -0.017 -0.889
H -0.218 1.508 -1.323
H -1.309 2.801 -2.957
H -4.509 2.653 -4.025

Bonds of each atom but hydrogen, with their lengths:
C1: N2 1.443, H13 1.088, H14 1.086, H15 1.097
N2: C1 1.443, C3 1.448, C4 1.368
C3: N2 1.448, H16 1.088, H17 1.096, H18 1.089
C4: N2 1.368, C5 1.355, H19 1.085
C5: C4 1.355, C6 1.438, H20 1.080
C6: C5 1.438, C7 1.359, H21 1.085
C7: C6 1.359, C8 1.439, H22 1.078
C8: C7 1.439, C9 1.352, H23 1.083
C9: C8 1.352, C10 1.467, H24 1.079
C10: C9 1.467, O11 1.208, O12 1.356
O11: C10 1.208
O12: C10 1.356, H25 0.965

Double bonds: C4=C5, C6=C7, C8=C9, C10=O11

C4=C5 E: N2 and C6 on opposite sides
C6=C7 Z: C5 and C8 on the same side
C8=C9 Z: C7 and C10 on the same side

SMILES: CN(C)/C=C/C=C\C=C/C(=O)O


20
C7H11NO
N -2.589 -2.560 -1.037
C -1.509 -1.853 -0.587
O -0.403 -2.359 -0.513
C -1.835 -0.464 -0.174
C -0.934 0.496 0.074
C 0.545 0.407 0.008
C 1.321 0.474 1.352
C 2.401 1.306 0.629
C 1.337 1.662 -0.432
H -3.441 -2.095 -1.284
H -2.406 -3.464 -1.433
H -2.887 -0.228 -0.075
H -1.325 1.463 0.379
H 0.861 -0.473 -0.545
H 1.601 -0.473 1.806
H 0.780 1.080 2.080
H 3.173 0.663 0.209
H 2.870 2.120 1.175
H 1.641 1.727 -1.474
H 0.800 2.571 -0.156

Bonds of each atom but hydrogen, with their lengths:
N1: C2 1.367, H10 1.002, H11 1.004
C2: N1 1.367, O3 1.219, C4 1.485
O3: C2 1.219
C4: C2 1.485, C5 1.340, H12 1.083
C5: C4 1.340, C6 1.483, H13 1.087
C6: C5 1.483, C7 1.553, C9 1.548, H14 1.086
C7: C6 1.553, C8 1.543, H15 1.087, H16 1.091
C8: C7 1.543, C9 1.544, H17 1.089, H18 1.087
C9: C6 1.548, C8 1.544, H19 1.087, H20 1.091

Double bonds: C2=O3, C4=C5

C4=C5 Z: C2 and C6 on the same side

SMILES: NC(=O)/C=C\C1CCC1


14
C4H6N2O2
C -0.491 2.895 1.598
C -0.595 2.106 0.695
C -0.697 1.146 -0.401
N -0.020 -0.088 -0.052
C -0.168 -1.163 -0.854
O -0.909 -1.214 -1.816
N 0.543 -2.311 -0.459
O 1.666 -2.034 0.359
H -0.412 3.594 2.393
H -1.742 0.919 -0.610
H -0.278 1.581 -1.311
H 0.755 -0.069 0.586
H 0.857 -2.812 -1.279
H 1.493 -2.552 1.149

Bonds of each atom but hydrogen, with their lengths:
C1: C2 1.204, H9 1.062
C2: C1 1.204, C3 1.461
C3: C2 1.461, N4 1.450, H10 1.090, H11 1.092
N4: C3 1.450, C5 1.349, H12 1.004
C5: N4 1.349, O6 1.215, N7 1.407
O6: C5 1.215
N7: C5 1.407, O8 1.417, H13 1.011
O8: N7 1.417, H14 0.960

Double bond: C5=O6
Triple bond: C1#C2

SMILES: C#CCNC(=O)NO


30
C12H16O2
C 2.104 -1.803 0.619
C 1.610 -1.189 -0.456
C 1.050 0.204 -0.430
C 1.842 1.158 -1.324
C 1.844 0.833 -2.793
O 1.326 -0.112 -3.330
O 2.534 1.763 -3.488
C -0.443 0.221 -0.772
C -1.305 -0.513 0.270
C -1.142 0.084 1.602
C -1.015 0.601 2.685
C -0.872 1.211 4.004
C -2.752 -0.493 -0.140
C -3.439 -1.576 -0.494
H 2.123 -1.313 1.584
H 2.494 -2.809 0.562
H 1.587 -1.700 -1.411
H 1.157 0.584 0.589
H 1.463 2.177 -1.223
H 2.888 1.193 -1.010
H 2.500 1.487 -4.413
H -0.786 1.258 -0.837
H -0.608 -0.244 -1.743
H -0.972 -1.552 0.318
H -0.112 1.990 3.994
H -0.584 0.466 4.744
H -1.812 1.658 4.324
H -3.228 0.482 -0.149
H -4.473 -1.510 -0.799
H -2.982 -2.557 -0.485

Bonds of each atom but hydrogen, with their lengths:
C1: C2 1.333, H15 1.082, H16 1.080
C2: C1 1.333, C3 1.502, H17 1.083
C3: C2 1.502, C4 1.529, C8 1.532, H18 1.093
C4: C3 1.529, C5 1.505, H19 1.092, H20 1.093
C5: C4 1.505, O6 1.204, O7 1.351
O6: C5 1.204
O7: C5 1.351, H21 0.966
C8: C3 1.532, C9 1.539, H22 1.094, H23 1.089
C9: C8 1.539, C10 1.469, C13 1.504, H24 1.092
C10: C9 1.469, C11 1.207
C11: C10 1.207, C12 1.460
C12: C11 1.460, H25 1.088, H26 1.089, H27 1.089
C13: C9 1.504, C14 1.330, H28 1.085
C14: C13 1.330, H29 1.080, H30 1.082

Double bonds: C1=C2, C5=O6, C13=C14
Triple bond: C10#C11

C3 [C@@H]: H18, C4, C8 clockwise seen from C2
C9 [C@@H]: H24, C10, C13 clockwise seen from C8

SMILES: C=C[C@@H](CC(=O)O)C[C@@H](C#CC)C=C


19
C6H7F3O3
C -1.135 -1.681 -1.388
C -1.346 -0.708 -0.508
C -0.589 0.582 -0.455
O -0.219 0.934 0.844
C 0.500 -0.041 1.513
C 0.173 -0.346 2.766
O 0.851 -1.209 3.572
O 0.566 0.456 -1.296
C 0.972 1.581 -1.907
F 1.247 2.568 -1.058
F 0.051 2.048 -2.758
F 2.065 1.299 -2.595
H -0.362 -1.604 -2.138
H -1.736 -2.578 -1.369
H -2.119 -0.792 0.244
H -1.197 1.412 -0.810
H 1.346 -0.466 0.988
H -0.675 0.105 3.259
H 1.608 -1.561 3.095

Bonds of each atom but hydrogen, with their lengths:
C1: C2 1.329, H13 1.080, H14 1.080
C2: C1 1.329, C3 1.497, H15 1.082
C3: C2 1.497, O4 1.396, O8 1.434, H16 1.088
O4: C3 1.396, C5 1.384
C5: O4 1.384, C6 1.330, H17 1.083
C6: C5 1.330, O7 1.362, H18 1.080
O7: C6 1.362, H19 0.961
O8: C3 1.434, C9 1.343
C9: O8 1.343, F10 1.331, F11 1.338, F12 1.322
F10: C9 1.331
F11: C9 1.338
F12: C9 1.322

Double bonds: C1=C2, C5=C6

C3 [C@@H]: H16, O4, O8 clockwise seen from C2
C5=C6 E: O4 and O7 on opposite sides

SMILES: C=C[C@@H](O/C=C/O)OC(F)(F)F


21
C7H10O2S2
C 0.450 -1.290 -4.038
C 0.965 -0.564 -3.227
C 1.599 0.294 -2.228
C 1.547 -0.299 -0.835
O 0.168 -0.330 -0.453
C -0.140 -0.747 0.762
S 0.904 -1.346 1.869
C -1.597 -0.544 1.002
S -1.972 1.187 1.513
C -1.212 1.147 3.135
O -1.152 2.095 0.683
H -0.006 -1.924 -4.756
H 1.117 1.270 -2.215
H 2.646 0.447 -2.492
H 2.090 0.319 -0.121
H 1.950 -1.311 -0.801
H -1.977 -1.197 1.783
H -2.155 -0.674 0.077
H -0.153 0.916 3.044
H -1.354 2.144 3.544
H -1.718 0.409 3.756

Bonds of each atom but hydrogen, with their lengths:
C1: C2 1.204, H12 1.061
C2: C1 1.204, C3 1.462
C3: C2 1.462, C4 1.515, H13 1.089, H14 1.091
C4: C3 1.515, O5 1.431, H15 1.089, H16 1.090
O5: C4 1.431, C6 1.321
C6: O5 1.321, S7 1.635, C8 1.491
S7: C6 1.635
C8: C6 1.491, S9 1.843, H17 1.087, H18 1.088
S9: C8 1.843, C10 1.792, O11 1.478
C10: S9 1.792, H19 1.088, H20 1.087, H21 1.089
O11: S9 1.478

Double bonds: C6=S7, S9=O11
Triple bond: C1#C2

SMILES: C#CCCOC(=S)C[S@@](C)=O


31
C13H13F3O2
O 2.687 0.623 0.237
C 1.676 0.850 -0.372
C 1.197 0.131 -1.627
C 1.178 -1.392 -1.394
C 0.158 -1.827 -0.376
C -1.107 -2.258 -0.776
C -2.080 -2.585 0.161
C -1.798 -2.489 1.519
C -0.534 -2.079 1.930
C 0.437 -1.755 0.991
C -0.171 0.768 -1.927
C -0.656 1.364 -0.597
C 0.628 1.889 0.025
O 0.606 2.015 1.443
C 0.329 3.236 1.908
F 0.283 3.179 3.225
F 1.248 4.143 1.555
F -0.848 3.702 1.465
H 1.920 0.333 -2.419
H 0.972 -1.878 -2.348
H 2.177 -1.690 -1.077
H -1.330 -2.343 -1.833
H -3.055 -2.918 -0.169
H -2.553 -2.739 2.250
H -0.302 -2.013 2.984
H 1.417 -1.435 1.319
H -0.056 1.561 -2.668
H -0.882 0.048 -2.327
H -1.058 0.582 0.050
H -1.410 2.136 -0.722
H 0.923 2.839 -0.431

Bonds of each atom but hydrogen, with their lengths:
O1: C2 1.202
C2: O1 1.202, C3 1.524, C13 1.528
C3: C2 1.524, C4 1.541, C11 1.539, H19 1.091
C4: C3 1.541, C5 1.505, H20 1.090, H21 1.090
C5: C4 1.505, C6 1.395, C10 1.397
C6: C5 1.395, C7 1.390, H22 1.084
C7: C6 1.390, C8 1.390, H23 1.082
C8: C7 1.390, C9 1.391, H24 1.080
C9: C8 1.391, C10 1.389, H25 1.081
C10: C5 1.397, C9 1.389, H26 1.082
C11: C3 1.539, C12 1.536, H27 1.091, H28 1.088
C12: C11 1.536, C13 1.520, H29 1.092, H30 1.086
C13: C2 1.528, C12 1.520, O14 1.424, H31 1.094
O14: C13 1.424, C15 1.336
C15: O14 1.336, F16 1.319, F17 1.339, F18 1.341
F16: C15 1.319
F17: C15 1.339
F18: C15 1.341

Double bond: O1=C2
Aromatic bonds: C5:C6, C5:C10, C6:C7, C7:C8, C8:C9, C9:C10

C3 [C@@H]: H19, C4, C11 clockwise seen from C2

SMILES: O=C1[C@@H](Cc2ccccc2)CC[C@H]1OC(F)(F)F